# Computed conformers (gas phase, atoms numbered as in the SMILES, hydrogens last, ±0.004 eV)

## C=C(C)COC(=S)CS

conformer: shape | ΔE (eV)
1: C1-C2-C4-O5 -120°; C2-C4-O5-C6 -175°; C4-O5-C6-S7 -2°; O5-C6-C8-S9 -85°; C6-C8-S9-H19 -65° | 0.000
2: C1-C2-C4-O5 126°; C2-C4-O5-C6 -84°; C4-O5-C6-S7 -8°; O5-C6-C8-S9 -83°; C6-C8-S9-H19 -64° | 0.014
3: C1-C2-C4-O5 121°; C2-C4-O5-C6 176°; C4-O5-C6-S7 2°; O5-C6-C8-S9 70°; C6-C8-S9-H19 -68° | 0.021
4: C1-C2-C4-O5 3°; C2-C4-O5-C6 -178°; C4-O5-C6-S7 -2°; O5-C6-C8-S9 -85°; C6-C8-S9-H19 -64° | 0.027
5: C1-C2-C4-O5 1°; C2-C4-O5-C6 179°; C4-O5-C6-S7 2°; O5-C6-C8-S9 71°; C6-C8-S9-H19 -64° | 0.039

## C=C(C)COC(=S)CSC

1: C1-C2-C4-O5 -122°; C2-C4-O5-C6 -171°; C4-O5-C6-S7 -3°; O5-C6-C8-S9 -78°; C6-C8-S9-C10 -74° | 0.000
2: C1-C2-C4-O5 124°; C2-C4-O5-C6 178°; C4-O5-C6-S7 -3°; O5-C6-C8-S9 -82°; C6-C8-S9-C10 -75° | 0.014
3: C1-C2-C4-O5 5°; C2-C4-O5-C6 -177°; C4-O5-C6-S7 -3°; O5-C6-C8-S9 -79°; C6-C8-S9-C10 -74° | 0.028
4: C1-C2-C4-O5 122°; C2-C4-O5-C6 178°; C4-O5-C6-S7 -2°; O5-C6-C8-S9 -78°; C6-C8-S9-C10 79° | 0.043
5: C1-C2-C4-O5 -124°; C2-C4-O5-C6 -180°; C4-O5-C6-S7 -1°; O5-C6-C8-S9 -90°; C6-C8-S9-C10 70° | 0.052

## C=C(C)COC(=S)Cc1ccco1

1: C1-C2-C4-O5 -126°; C2-C4-O5-C6 -173°; C4-O5-C6-S7 -4°; O5-C6-C8-C9 -46°; C6-C8-C9-C10 116° | 0.000
2: C1-C2-C4-O5 -126°; C2-C4-O5-C6 -172°; C4-O5-C6-S7 -4°; O5-C6-C8-C9 -68°; C6-C8-C9-C10 -93° | 0.003
3: C1-C2-C4-O5 -125°; C2-C4-O5-C6 -171°; C4-O5-C6-S7 -3°; O5-C6-C8-C9 -62°; C6-C8-C9-C10 -89° | 0.004
4: C1-C2-C4-O5 4°; C2-C4-O5-C6 -176°; C4-O5-C6-S7 -1°; O5-C6-C8-C9 -60°; C6-C8-C9-C10 -93° | 0.025

## C=CCC(=S)OC

1: C1-C2-C3-C4 -118°; C2-C3-C4-S5 112°; C3-C4-O6-C7 179° | 0.000
2: C1-C2-C3-C4 -115°; C2-C3-C4-S5 -91°; C3-C4-O6-C7 -176° | 0.004
3: C1-C2-C3-C4 4°; C2-C3-C4-S5 -99°; C3-C4-O6-C7 -178° | 0.037
4: C1-C2-C3-C4 7°; C2-C3-C4-S5 -99°; C3-C4-O6-C7 7° | 0.340

## C=CCC(=S)OCCC

1: C1-C2-C3-C4 -118°; C2-C3-C4-S5 111°; C3-C4-O6-C7 178°; C4-O6-C7-C8 180°; O6-C7-C8-C9 63° | 0.000
2: C1-C2-C3-C4 114°; C2-C3-C4-S5 95°; C3-C4-O6-C7 176°; C4-O6-C7-C8 -175°; O6-C7-C8-C9 65° | 0.000
3: C1-C2-C3-C4 -117°; C2-C3-C4-S5 106°; C3-C4-O6-C7 178°; C4-O6-C7-C8 178°; O6-C7-C8-C9 -64° | 0.004
4: C1-C2-C3-C4 115°; C2-C3-C4-S5 92°; C3-C4-O6-C7 176°; C4-O6-C7-C8 -179°; O6-C7-C8-C9 -64° | 0.006
5: C1-C2-C3-C4 117°; C2-C3-C4-S5 -110°; C3-C4-O6-C7 -178°; C4-O6-C7-C8 -178°; O6-C7-C8-C9 -180° | 0.009

## C=CCC(=S)OCCCl

1: C1-C2-C3-C4 -118°; C2-C3-C4-S5 107°; C3-C4-O6-C7 175°; C4-O6-C7-C8 -82°; O6-C7-C8-Cl9 -62° | 0.000
2: C1-C2-C3-C4 -113°; C2-C3-C4-S5 -95°; C3-C4-O6-C7 -178°; C4-O6-C7-C8 -180°; O6-C7-C8-Cl9 67° | 0.011
3: C1-C2-C3-C4 -116°; C2-C3-C4-S5 107°; C3-C4-O6-C7 179°; C4-O6-C7-C8 177°; O6-C7-C8-Cl9 -67° | 0.011
4: C1-C2-C3-C4 116°; C2-C3-C4-S5 -111°; C3-C4-O6-C7 -178°; C4-O6-C7-C8 85°; O6-C7-C8-Cl9 177° | 0.014
5: C1-C2-C3-C4 -117°; C2-C3-C4-S5 110°; C3-C4-O6-C7 178°; C4-O6-C7-C8 179°; O6-C7-C8-Cl9 180° | 0.019